Bonds broken and formed (calculated, gas phase, 298.15 K, bond dissociation enthalpies in kJ/mol, from a machine-learned potential, ±2 kJ/mol):

CC(=O)C1CC1C=CCCO + Cl (hydrogen chloride) -> OCCC=CCl + CC(=O)C1CC1 (acetylcyclopropane); broken C-C in CC(=O)C1CC1C=CCCO 471.9, Cl-H in Cl (hydrogen chloride) 431.1; formed C-Cl in OCCC=CCl 397.8, C-H in CC(=O)C1CC1 (acetylcyclopropane) 457.7; ΔH 903.0 - 855.5 = 47.5 kJ/mol

CC(=O)C1CC1C=CCN + O (water) -> CC(=O)C1CC1C=CCO + N (ammonia); broken C-N in CC(=O)C1CC1C=CCN 290.8, O-H in O (water) 496.4; formed C-O in CC(=O)C1CC1C=CCO 326.1, N-H in N (ammonia) 448.6; ΔH 787.2 - 774.7 = 12.5 kJ/mol